**Computed enthalpies of isomers (gas phase, 298.15 K, ±0.3 kcal/mol)**

C14H25BrFNOS:

isomer	enthalpy above the lowest of these (kcal/mol)
CCC[C@@]1(O)C[C@]2(F)[C@@H](Br)CCC[C@H]2[C@@H]1[C@@H](N)SC	0.0
CCC[C@@]1(O)C[C@@]2(F)[C@@H](Br)CCC[C@H]2[C@@H]1[C@H](N)SC	0.8
CCC[C@@]1(O)C[C@@]2(F)[C@H](CCC[C@@H]2Br)[C@H]1[C@H](N)SC	6.1
CCC[C@@]1(O)C[C@@]2(F)[C@H](Br)CCC[C@H]2[C@H]1[C@H](N)SC	7.7

C10H16O2S:

isomer	enthalpy above the lowest of these (kcal/mol)
C#CC[C@H]1CC[C@H](S(C)(=O)=O)CC1	0.0
C#CC[C@H]1CC[C@@H](S(C)(=O)=O)CC1	1.5

C8H13NO2S:

isomer	enthalpy above the lowest of these (kcal/mol)
CSC/C=C/C(=O)CNC(C)=O	0.0
CSC/C=C\C(=O)CNC(C)=O	1.2

C15H19N3O2S:

isomer	enthalpy above the lowest of these (kcal/mol)
N#C[C@@]1(CN)CCNCC[C@@H]1C(=O)Cc1ccsc1C=O	0.0
N#C[C@@]1(CN)CCNCC[C@H]1C(=O)Cc1ccsc1C=O	0.9